# Vibrations of C[P@](CO)S[C@](F)(Oc1nnsn1)S(N)(=O)=O, C4H8FN4O4PS3, computed (isolated molecules, harmonic)

Harmonic vibrations (cm^-1): 35, 48, 61, 71, 83, 104, 129, 147, 163, 172, 193, 198, 213, 223, 268, 279, 285, 307, 361, 374, 385, 450, 459, 465, 483, 489, 529, 564, 584, 610, 626, 666, 688, 710, 722, 778, 841, 849, 887, 896, 902, 919, 969, 1028, 1093, 1099, 1104, 1112, 1191, 1215, 1223, 1315, 1328, 1353, 1418, 1437, 1466, 1473, 1478, 1499, 1593, 3026, 3042, 3084, 3127, 3156, 3484, 3630, 3791
Zero-point energy: 98.6 kcal/mol
Entropy at 298.15 K (vibrations below 60 cm^-1 counted as 60): 581.3 J/(mol K)
Rotational constants (GHz): 0.679, 0.218, 0.193